Tautomers (calculated, gas phase, 298.15 K, ±0.5 kcal/mol)

tautomer A: tautomer B, ΔH (A to B) (kcal/mol), ΔG (A to B) (kcal/mol)
- CN(C)C(=O)C(O)OC=C(O)O: CN(C)C(O)C(=O)OCC(=O)O, -22.2, -20.4
- CN(C)C(=O)C(O)OCC(=O)O: CN(C)C(O)C(=O)OCC(=O)O, 2.1, 3.1
- CN(C)C(O)=C(O)OCC(=O)O: CN(C)C(O)C(=O)OCC(=O)O, -22.9, -22.4
- CN(C)C(O)C(=O)OC=C(O)O: CN(C)C(O)C(=O)OCC(=O)O, -25.0, -23.6
- CN(C)C(=O)C(O)OCC(C)(C)C: CN(C)C(O)C(=O)OCC(C)(C)C, 1.9, 2.5
- CN(C)C(O)=C(O)OCC(C)(C)C: CN(C)C(O)C(=O)OCC(C)(C)C, -26.2, -25.8
- CN(C)C(=O)C(O)OCC1CC1: CN(C)C(O)C(=O)OCC1CC1, 1.6, 2.3
- CN(C)C(O)=C(O)OCC1CC1: CN(C)C(O)C(=O)OCC1CC1, -25.9, -25.3
- CN(C)C(=O)C(O)OC=CO: CN(C)C(O)C(=O)OCC=O, -2.4, -1.9
- CN(C)C(O)=C(O)OC=CO: CN(C)C(O)C(=O)OCC=O, -32.0, -31.1
- CN(C)C(=O)C(O)OCC=O: CN(C)C(O)C(=O)OCC=O, 4.2, 4.7
- CN(C)C(O)=C(O)OCC=O: CN(C)C(O)C(=O)OCC=O, -23.5, -23.4